# Bond dissociation enthalpies (calculated, gas phase, 298.15 K, some bonds left out, machine-learned potential, ±0.02 eV)

## CSc1ccc(N)nn1

{"bond": "C-S", "radicals_formed": "methyl radical ([CH3]) + Nc1ccc([S])nn1", "bond_dissociation_enthalpy_ev": 3.085}
{"bond": "C-S", "radicals_formed": "C[S] + Nc1cc[c]nn1", "bond_dissociation_enthalpy_ev": 3.710}
{"bond": "C-N", "radicals_formed": "CSc1cc[c]nn1 + amino radical ([NH2])", "bond_dissociation_enthalpy_ev": 4.573}
{"bond": "C-H", "radicals_formed": "[CH2]Sc1ccc(N)nn1 + hydrogen atom ([H])", "bond_dissociation_enthalpy_ev": 4.115}
{"bond": "C-H", "radicals_formed": "CSc1[c]cc(N)nn1 + hydrogen atom ([H])", "bond_dissociation_enthalpy_ev": 4.842}
{"bond": "C-H", "radicals_formed": "CSc1c[c]c(N)nn1 + hydrogen atom ([H])", "bond_dissociation_enthalpy_ev": 4.808}
{"bond": "N-H", "radicals_formed": "CSc1ccc([NH])nn1 + hydrogen atom ([H])", "bond_dissociation_enthalpy_ev": 4.045}

## CCC1(Br)CCCOC1

{"bond": "C-C", "radicals_formed": "methyl radical ([CH3]) + [CH2]C1(Br)CCCOC1", "bond_dissociation_enthalpy_ev": 3.771}
{"bond": "C-C", "radicals_formed": "ethyl radical ([CH2]C) + Br[C]1CCCOC1", "bond_dissociation_enthalpy_ev": 3.828}
{"bond": "C-Br", "radicals_formed": "CC[C]1CCCOC1 + bromine atom ([Br])", "bond_dissociation_enthalpy_ev": 3.120}
{"bond": "C-H", "radicals_formed": "[CH2]CC1(Br)CCCOC1 + hydrogen atom ([H])", "bond_dissociation_enthalpy_ev": 4.397}
{"bond": "C-H", "radicals_formed": "C[CH]C1(Br)CCCOC1 + hydrogen atom ([H])", "bond_dissociation_enthalpy_ev": 4.133}
{"bond": "C-H", "radicals_formed": "CCC1(Br)[CH]CCOC1 + hydrogen atom ([H])", "bond_dissociation_enthalpy_ev": 4.191}
{"bond": "C-H", "radicals_formed": "CCC1(Br)C[CH]COC1 + hydrogen atom ([H])", "bond_dissociation_enthalpy_ev": 4.310}
{"bond": "C-H", "radicals_formed": "CCC1(Br)CC[CH]OC1 + hydrogen atom ([H])", "bond_dissociation_enthalpy_ev": 4.159}

## COc1nnoc1F

{"bond": "C-O", "radicals_formed": "methoxy radical (C[O]) + Fc1[c]nno1", "bond_dissociation_enthalpy_ev": 4.637}
{"bond": "C-H", "radicals_formed": "[CH2]Oc1nnoc1F + hydrogen atom ([H])", "bond_dissociation_enthalpy_ev": 4.302}